A molecule relaxed and distorted: calculated positions (Å); atoms in the order of the SMILES, hydrogens last

CCCC(=O)SC[N+](=O)[O-]

23.3 kcal/mol higher:
atom,x (Å),y (Å),z (Å)
C1,1.136,-2.002,-0.059
C2,0.245,-1.501,-1.103
C3,-1.174,-1.214,-0.781
C4,-1.084,-0.008,0.112
O5,-1.204,-0.017,1.306
S6,-0.720,1.506,-0.798
C7,-0.491,2.576,0.594
N8,0.908,2.550,1.168
O9,1.620,1.590,0.949
O10,1.195,3.515,1.858
H11,1.355,-1.112,0.530
H12,2.081,-2.407,-0.416
H13,0.679,-2.738,0.602
H14,0.084,-2.556,-1.859
H15,0.671,-0.906,-1.853
H16,-1.673,-1.996,-0.211
H17,-1.783,-0.965,-1.652
H18,-0.685,3.607,0.323
H19,-1.133,2.255,1.412

Relaxed:
atom,x (Å),y (Å),z (Å)
C1,1.136,-2.002,-0.059
C2,0.218,-1.677,-1.229
C3,-1.174,-1.214,-0.781
C4,-1.084,-0.008,0.112
O5,-1.204,-0.017,1.306
S6,-0.720,1.506,-0.798
C7,-0.491,2.576,0.594
N8,0.908,2.550,1.168
O9,1.620,1.590,0.949
O10,1.195,3.515,1.858
H11,1.355,-1.112,0.530
H12,2.081,-2.407,-0.416
H13,0.679,-2.738,0.602
H14,0.084,-2.556,-1.859
H15,0.671,-0.906,-1.853
H16,-1.673,-1.996,-0.211
H17,-1.783,-0.965,-1.652
H18,-0.685,3.607,0.323
H19,-1.133,2.255,1.412